**Computed conformers (isolated molecules, atoms numbered as in the SMILES, hydrogens last, ±0.1 kcal/mol)**

C1CC[C@H](NC[C@]23OCC[C@H]2S3)[C@H]2OCCC[C@@H]2C1

conformer	shape	ΔE (kcal/mol)
1	C3-C4-N5-C6 -59°; C4-N5-C6-C7 -177°; N5-C6-C7-O8 63°	0.00
2	C3-C4-N5-C6 -59°; C4-N5-C6-C7 -172°; N5-C6-C7-O8 -69°	1.76
3	C3-C4-N5-C6 147°; C4-N5-C6-C7 -82°; N5-C6-C7-O8 61°	2.13
4	C3-C4-N5-C6 142°; C4-N5-C6-C7 -82°; N5-C6-C7-O8 176°	2.61
5	C3-C4-N5-C6 166°; C4-N5-C6-C7 -176°; N5-C6-C7-O8 59°	2.74

C1CC[C@H](NC[C@H]2C[C@H]3NCNC[C@H]3CO[C@@H]3CCC[C@H]23)CNC1

conformer	shape	ΔE (kcal/mol)
1	C3-C4-N5-C6 154°; C4-N5-C6-C7 174°; N5-C6-C7-C8 -68°; C8 on C9 equatorial; C15 on C14 axial	0.00
2	C3-C4-N5-C6 169°; C4-N5-C6-C7 98°; N5-C6-C7-C8 62°; C8 on C9 equatorial; C15 on C14 axial	1.12
3	C3-C4-N5-C6 167°; C4-N5-C6-C7 -174°; N5-C6-C7-C8 167°; C8 on C9 equatorial; C15 on C14 axial	1.61
4	C3-C4-N5-C6 64°; C4-N5-C6-C7 179°; N5-C6-C7-C8 170°; C8 on C9 equatorial; C15 on C14 axial	2.23
5	C3-C4-N5-C6 90°; C4-N5-C6-C7 -93°; N5-C6-C7-C8 150°; C8 on C9 equatorial; C15 on C14 axial	4.31

C1CC[C@H](NC[C@H]2C[C@@H]3NCNC[C@H]3CO[C@@H]3CCC[C@@H]23)CNC1

conformer	shape	ΔE (kcal/mol)
1	C3-C4-N5-C6 166°; C4-N5-C6-C7 -82°; N5-C6-C7-C8 77°; C8 on C9 equatorial; C15 on C14 equatorial	0.00
2	C3-C4-N5-C6 165°; C4-N5-C6-C7 -177°; N5-C6-C7-C8 56°; C8 on C9 equatorial; C15 on C14 equatorial	0.54
3	C3-C4-N5-C6 63°; C4-N5-C6-C7 -180°; N5-C6-C7-C8 69°; C8 on C9 equatorial; C15 on C14 equatorial	1.16
4	C3-C4-N5-C6 66°; C4-N5-C6-C7 58°; N5-C6-C7-C8 46°; C8 on C9 equatorial; C15 on C14 equatorial	1.79
5	C3-C4-N5-C6 83°; C4-N5-C6-C7 -175°; N5-C6-C7-C8 -56°; C8 on C9 equatorial; C15 on C14 equatorial	3.15

C1CC[C@H](NC[C@H]2CCCCNC2)CCNC1

conformer	shape	ΔE (kcal/mol)
1	C3-C4-N5-C6 82°; C4-N5-C6-C7 -174°; N5-C6-C7-C8 176°	0.00
2	C3-C4-N5-C6 70°; C4-N5-C6-C7 45°; N5-C6-C7-C8 56°	0.04
3	C3-C4-N5-C6 167°; C4-N5-C6-C7 -173°; N5-C6-C7-C8 177°	0.39
4	C3-C4-N5-C6 169°; C4-N5-C6-C7 104°; N5-C6-C7-C8 64°	0.90
5	C3-C4-N5-C6 169°; C4-N5-C6-C7 -175°; N5-C6-C7-C8 -55°	1.03